**Calculated heats of reaction (gas phase, 298.15 K, from a machine-learned potential, ±0.8 kcal/mol)**

reaction	type	heat of reaction (kcal/mol)
CC(=O)NCC(=O)C=CC[N+](=O)[O-] + methanol, CO → COC(O)(C=CC[N+](=O)[O-])CNC(C)=O	addition of methanol to the carbonyl group	-10.0